**Calculated binding of pairs of molecules (gas phase, best geometry found, against the relaxed molecules far apart, from a machine-learned potential, ±0.4 kJ/mol)**

| pair | energy gained on contact (kJ/mol) |
| --- | --- |
| O=C(O)/C=C/S with methane (C) | 7 |
| CC(=O)[C@@H](N)O with chlorobenzene (Clc1ccccc1) | 14 |
| OCCCl with fluoroform (FC(F)F) | 15 |
| chlorobenzene (Clc1ccccc1) with bromine (BrBr) | 16 |
| dimethyl ether (COC) with toluene (Cc1ccccc1) | 16 |
| C=C=CCOC with acetaldehyde (CC=O) | 19 |
| OC1=C[C@@H]1CF with chlorobenzene (Clc1ccccc1) | 19 |
| O=C(CBr)NO with chloromethane (CCl) | 20 |
| O[C@@H](F)CCF with uracil (O=c1cc[nH]c(=O)[nH]1) | 43 |
| acetamide (CC(N)=O) with N-methylacetamide (CNC(C)=O) | 43 |
| NC(=O)C1CC1 with methanol (CO) | 45 |
| tetramethylammonium (C[N+](C)(C)C) with methylamine (CN) | 48 |

15
O=C(O)/C=C/S and C, energy gained on contact 7 kJ/mol
O 0.28 0.91 -0.33
C -0.46 -0.02 -0.10
O -0.07 -1.12 0.56
C -1.88 -0.10 -0.50
C -2.42 0.92 -1.17
S -4.08 0.95 -1.69
H 0.86 -0.99 0.78
H -2.43 -0.99 -0.23
H -1.81 1.78 -1.40
H -4.03 2.14 -2.29
C 3.20 -0.69 1.27
H 2.73 0.20 0.87
H 3.18 -1.49 0.53
H 4.24 -0.47 1.52
H 2.69 -1.01 2.18

25
CC(=O)[C@@H](N)O and Clc1ccccc1, energy gained on contact 14 kJ/mol
C -0.75 -0.75 -3.15
C -1.06 -0.73 -1.69
O -1.97 -0.09 -1.21
C -0.16 -1.59 -0.79
N -0.57 -1.63 0.58
O -0.21 -2.89 -1.37
H -1.39 -0.05 -3.68
H -0.90 -1.76 -3.53
H 0.30 -0.50 -3.32
H 0.87 -1.21 -0.85
H -0.00 -1.01 1.14
H -1.53 -1.31 0.65
H -0.13 -3.49 -0.62
Cl 1.31 1.87 -1.45
C 0.92 1.63 0.22
C 1.89 1.08 1.06
C 1.56 0.87 2.40
C 0.30 1.20 2.88
C -0.65 1.74 2.02
C -0.34 1.96 0.68
H 2.86 0.84 0.68
H 2.30 0.45 3.06
H 0.05 1.03 3.92
H -1.63 1.99 2.38
H -1.08 2.35 -0.01

14
OCCCl and FC(F)F, energy gained on contact 15 kJ/mol
O -0.05 -0.25 0.32
C -0.66 0.31 1.46
C -1.26 1.67 1.18
Cl -2.58 1.51 -0.01
H -0.72 -0.29 -0.37
H 0.13 0.43 2.21
H -1.42 -0.36 1.87
H -1.69 2.10 2.08
H -0.52 2.34 0.75
F 2.65 -0.73 -2.48
C 1.75 -1.48 -1.83
F 0.56 -1.27 -2.40
F 2.08 -2.76 -2.01
H 1.72 -1.22 -0.78